Electron affinities of radicals, calculated (isolated molecules, 298.15 K, machine-learned potential, ±2 kJ/mol)

radical: anion | electron affinity (kJ/mol)
- CC(=O)Nc1cc2cccc([O])c2[nH]1: CC(=O)Nc1cc2cccc([O-])c2[nH]1 | 200.6
- [CH2]C(=O)Nc1cc2cccc(O)c2[nH]1: [CH2-]C(=O)Nc1cc2cccc(O)c2[nH]1 | 231.6
- [CH2]C(=O)Nc1cc2cccc(F)c2[nH]1: [CH2-]C(=O)Nc1cc2cccc(F)c2[nH]1 | 234.1
- [CH2]C(=O)Nc1cccc2cc(NC(C)=O)[nH]c12: [CH2-]C(=O)Nc1cccc2cc(NC(C)=O)[nH]c12 | 234.3
- [CH2]C(=O)Nc1cc2cccc(Cl)c2[nH]1: [CH2-]C(=O)Nc1cc2cccc(Cl)c2[nH]1 | 235.4
- [CH2]C(=O)Nc1cc2cccc(NC(C)=O)c2[nH]1: [CH2-]C(=O)Nc1cc2cccc(NC(C)=O)c2[nH]1 | 240.8
- CC(=O)[N]c1cc2cccc(O)c2[nH]1: CC(=O)[N-]c1cc2cccc(O)c2[nH]1 | 260.7
- CC(=O)NC1=Cc2cccc(O)c2[N]1: CC(=O)Nc1cc2cccc(O)c2[n-]1 | 262.3
- CC(=O)[N]c1cc2cccc(F)c2[nH]1: CC(=O)[N-]c1cc2cccc(F)c2[nH]1 | 268.1
- CC(=O)NC1=Cc2cccc(F)c2[N]1: CC(=O)Nc1cc2cccc(F)c2[n-]1 | 269.6
- CC(=O)[N]c1cc2cccc(Cl)c2[nH]1: CC(=O)[N-]c1cc2cccc(Cl)c2[nH]1 | 270.4
- CC(=O)[N]c1cc2cccc(NC(C)=O)c2[nH]1: CC(=O)[N-]c1cc2cccc(NC(C)=O)c2[nH]1 | 271.6
- CC(=O)NC1=Cc2cccc(NC(C)=O)c2[N]1: CC(=O)Nc1cc2cccc(NC(C)=O)c2[n-]1 | 274.7
- CC(=O)NC1=Cc2cccc(Cl)c2[N]1: CC(=O)Nc1cc2cccc(Cl)c2[n-]1 | 275.9
- CC(=O)[N]c1cccc2cc(NC(C)=O)[nH]c12: CC(=O)[N-]c1cccc2cc(NC(C)=O)[nH]c12 | 282.8